**Calculated proton affinities of c1ncc(C2CCC2)o1 (gas phase, 298.15 K, ±0.5 kcal/mol)**

ion formed: atom | proton affinity (kcal/mol)
c1[nH+]cc(C2CCC2)o1: N | 216.8